# Bonds broken and formed (computed, gas phase, 298.15 K, bond dissociation enthalpies in kcal/mol, from a machine-learned potential, ±0.6 kcal/mol)

N#Cc1cccc(C(=O)Cc2ccccc2)c1 + hydrogen chloride, Cl -> N#Cc1cc(C(=O)Cc2ccccc2)ccc1Cl + hydrogen, [H][H]
Broken: C-H in N#Cc1cccc(C(=O)Cc2ccccc2)c1 114.7, Cl-H in hydrogen chloride, Cl 103.0
Formed: C-Cl in N#Cc1cc(C(=O)Cc2ccccc2)ccc1Cl 96.8, H-H in hydrogen, [H][H] 104.1
ΔH = 217.7 - 200.9 = 16.8 kcal/mol

N#CCCC(=O)N=CC(F)(F)F + hydrogen peroxide, OO -> ON=CC(F)(F)F + N#CCCC(=O)O
Broken: N-C in N#CCCC(=O)N=CC(F)(F)F 77.3, O-O in hydrogen peroxide, OO 50.1
Formed: N-O in ON=CC(F)(F)F 63.9, C-O in N#CCCC(=O)O 110.1
ΔH = 127.4 - 174.0 = -46.6 kcal/mol

O=C(Cc1ncno1)c1cccnc1 + chlorine, ClCl -> hydrogen chloride, Cl + O=C(Cc1ncno1)c1cccnc1Cl
Broken: H-C in O=C(Cc1ncno1)c1cccnc1 105.8, Cl-Cl in chlorine, ClCl 57.8
Formed: H-Cl in hydrogen chloride, Cl 103.0, C-Cl in O=C(Cc1ncno1)c1cccnc1Cl 88.2
ΔH = 163.6 - 191.2 = -27.6 kcal/mol

CCC1CN(C(C)=O)C1 + methane, C -> acetone, CC(C)=O + CCC1CNC1
Broken: C-N in CCC1CN(C(C)=O)C1 91.7, C-H in methane, C 104.7
Formed: C-C in acetone, CC(C)=O 84.2, N-H in CCC1CNC1 93.7
ΔH = 196.4 - 177.9 = 18.5 kcal/mol